## Acidities of O=C1CC(O)CO1 (calculated, isolated molecules, 298.15 K, ±0.4 kcal/mol)

ion formed: atom | deprotonation enthalpy (kcal/mol)
O=C1[CH-]C(O)CO1: C | 356.3
O=C1CC([O-])CO1: O | 357.6